Isomers of C5H13NO2Si (calculated, isolated molecules, 298.15 K, ±0.018 eV):

| isomer | ΔH relative to the lowest isomer listed (eV) |
| --- | --- |
| C[Si](C)(C)C/C(O)=N/O | 0.000 |
| CC(=O)O[C@@H]([SiH3])CCN | 0.140 |
| CN(C[SiH3])C(=O)CCO | 0.303 |